Calculated reaction enthalpies from bond strengths (gas phase, 298.15 K, bond dissociation enthalpies in kJ/mol, ±2 kJ/mol)

COCCCN[N+](=O)[O-] + F → COCF + CCN[N+](=O)[O-]; broken C-C in COCCCN[N+](=O)[O-] 376.2, F-H in F 570.3; formed C-F in COCF 485.1, C-H in CCN[N+](=O)[O-] 429.7; ΔH 946.5 - 914.8 = 31.7 kJ/mol